Geometry, computed (gas phase, Å, at the energy minimum)

**C=CO[C@H](/C=C/B(O)O)CF, C6H10BFO3**

Rotational constants (GHz): 1.551, 0.554, 0.454

21
C6H10BFO3
H 0.33 1.27 0.84
H -2.71 0.50 -0.70
C -1.08 -0.80 -0.21
H 2.90 2.06 -2.43
H 1.00 -2.29 2.74
C 0.05 0.01 -0.79
C -2.35 -0.49 -0.97
H 0.36 -0.27 -1.79
H 2.13 3.05 0.64
H -0.87 -1.87 -0.32
O 2.45 2.87 -0.24
O -1.34 -0.51 1.15
C 0.52 -1.86 1.88
C -0.57 -1.12 2.08
H 0.94 -2.05 0.91
B 1.81 1.83 -0.85
H -2.17 -0.53 -2.05
H -0.96 -0.92 3.07
F -3.32 -1.41 -0.66
C 0.66 1.03 -0.17
O 2.19 1.49 -2.11

**C=CO[C@H](/C=C\B(O)O)CF, C6H10BFO3**

Rotational constants (GHz): 1.397, 0.704, 0.553

21
C6H10BFO3
B -0.48 2.29 0.03
C 0.65 -0.67 -0.25
C -1.08 1.11 -0.81
O -1.14 3.48 0.19
C -0.95 -1.92 1.70
H -1.50 -2.48 2.44
O 0.58 -2.09 -0.16
H -1.13 -0.87 -1.50
C 1.84 -0.36 -1.13
H 1.89 0.71 -1.30
H -2.00 1.31 -1.37
H 0.98 2.94 1.12
H -1.99 3.51 -0.25
H -1.05 -0.84 1.71
C -0.61 -0.14 -0.89
O 0.73 2.15 0.63
C -0.19 -2.59 0.84
H 0.82 -0.24 0.73
F 3.00 -0.75 -0.50
H -0.13 -3.66 0.85
H 1.77 -0.90 -2.07

**CN(C)CNS(=O)(=O)CC(C)(C)C, C8H20N2O2S**

Rotational constants (GHz): 1.010, 0.473, 0.400

33
C8H20N2O2S
C 0.18 1.57 -1.60
O 1.80 -1.41 -1.89
H 0.06 0.58 0.34
H -1.67 2.29 -2.44
H 0.32 -3.16 1.85
H 0.09 3.11 -0.06
N 1.03 -1.90 0.38
N -0.56 -1.24 2.03
H 0.18 3.73 -1.71
H 1.76 -2.58 0.22
H 1.35 -0.59 2.55
H 0.60 -1.66 3.76
H -2.20 -0.75 3.21
H -2.55 -1.84 1.87
C 0.41 -0.85 3.03
C 0.54 2.95 -1.04
C -1.83 -1.59 2.64
H -1.65 0.54 -2.17
H 0.57 2.21 -3.62
O -0.64 -1.52 -1.47
H -1.74 -2.45 3.33
H 0.57 0.45 -3.43
C 0.67 0.55 -0.56
C 0.86 1.39 -2.95
H -1.84 1.65 -0.80
H 1.62 3.06 -0.94
H 1.94 1.40 -2.85
C -0.07 -2.34 1.23
H 0.04 0.02 3.58
S 0.68 -1.15 -1.05
C -1.34 1.50 -1.76
H -0.90 -2.72 0.63
H 1.71 0.75 -0.29

**COC(=O)c1cc(CN[C@]2(C=O)CCCS2)ccn1, C13H16N2O3S**

Rotational constants (GHz): 0.819, 0.129, 0.122

35
C13H16N2O3S
H 3.25 2.79 0.19
N -0.59 1.68 -0.03
O -1.15 -5.45 0.43
C -0.98 4.02 0.24
H 0.59 0.45 1.25
O -2.08 3.80 0.67
H -1.40 1.71 0.57
C -0.82 -6.67 1.10
H -0.65 5.05 0.00
C -0.86 -3.12 0.16
C -2.13 -2.02 -1.36
C -1.52 -0.80 -1.08
C 0.89 3.23 -1.25
C 2.03 4.19 -0.92
C -0.48 -4.38 0.87
H 1.12 0.56 -0.41
H 3.25 4.42 0.88
C 0.07 2.95 0.01
H 0.24 -6.88 0.99
N -1.82 -3.17 -0.76
H -1.06 -6.60 2.15
C 2.65 3.68 0.37
H 1.64 5.20 -0.76
H 2.76 4.24 -1.72
H 1.30 2.29 -1.61
H -1.82 0.10 -1.59
O 0.35 -4.42 1.75
H 0.57 -2.00 1.29
C -0.19 -1.95 0.52
H 0.23 3.62 -2.03
H -2.92 -2.07 -2.10
H -1.42 -7.43 0.61
S 1.24 3.25 1.44
C -0.52 -0.76 -0.11
C 0.23 0.51 0.22